Isomers (calculated, isolated molecules, 298.15 K):

**C5H8N2O5 (±2 kJ/mol)**

isomer: ΔH relative to the lowest isomer listed (kJ/mol)
- O=C(O)CNC(=O)NCC(=O)O: 0
- NC(=O)COC(=O)NCC(=O)O: 9
- NC(=O)CNC(=O)OCC(=O)O: 13
- CC(=O)COC(=O)NC[N+](=O)[O-]: 379
- N=C(CCC(=O)O)OC[N+](=O)[O-]: 395

**C9H8OS2 (±0.9 kJ/mol)**

- C=C/C=C(\S)C(=O)c1cccs1: 0
- C=C/C=C(/S)C(=O)c1cccs1: 13

**C5H12O2S (±0.8 kJ/mol)**

- CC[C@@H](O)[C@H](O)SC: 0
- CC[C@@H](O)[C@@H](O)SC: 2

**C9H18Si (±1.9 kJ/mol)**

- C[Si](C)(C)[C@H]1[C@@H]2CCC[C@@H]21: 0
- C=C[C@@H]1CC[C@H]1[Si](C)(C)C: 69